Bond dissociation enthalpies, calculated (gas phase, 298.15 K, machine-learned potential, ±0.5 kcal/mol):

**C=CCC(=O)CBr**

bond	radicals formed	bond dissociation enthalpy (kcal/mol)
C-Br	[CH2]C(=O)CC=C + bromine atom ([Br])	62.6
C-C	allyl radical ([CH2]C=C) + O=[C]CBr	68.3
C-H	C=C[CH]C(=O)CBr + hydrogen atom ([H])	80.1
C-C	C=CC[C]=O + [CH2]Br	81.1
C-H	C=CCC(=O)[CH]Br + hydrogen atom ([H])	91.3
C-C	vinyl radical ([CH]=C) + [CH2]C(=O)CBr	94.0
C-H	C=[C]CC(=O)CBr + hydrogen atom ([H])	108.4
C-H	[CH]=CCC(=O)CBr + hydrogen atom ([H])	111.5

**C#Cc1cc(O)no1**

bond	radicals formed	bond dissociation enthalpy (kcal/mol)
O-H	C#Cc1cc([O])no1 + hydrogen atom ([H])	93.5
C-O	C#Cc1c[c]no1 + hydroxyl radical ([OH])	117.3
C-H	C#Cc1[c]c(O)no1 + hydrogen atom ([H])	122.9
C-H	[C]#Cc1cc(O)no1 + hydrogen atom ([H])	131.7
C-C	[C]#C + Oc1c[c]on1	143.8

**CC(=O)C1CCN(c2ccccc2)CC1**

bond	radicals formed	bond dissociation enthalpy (kcal/mol)
C-C	acetyl radical (C[C]=O) + [CH]1CCN(c2ccccc2)CC1	82.4
C-C	methyl radical ([CH3]) + O=[C]C1CCN(c2ccccc2)CC1	84.1
C-H	CC(=O)[C]1CCN(c2ccccc2)CC1 + hydrogen atom ([H])	89.0
C-H	CC(=O)C1C[CH]N(c2ccccc2)CC1 + hydrogen atom ([H])	91.4
C-N	CC(=O)C1CC[N]CC1 + phenyl radical ([c]1ccccc1)	96.0
C-H	[CH2]C(=O)C1CCN(c2ccccc2)CC1 + hydrogen atom ([H])	96.0
C-H	CC(=O)C1[CH]CN(c2ccccc2)CC1 + hydrogen atom ([H])	100.8
C-H	CC(=O)C1CCN(c2[c]cccc2)CC1 + hydrogen atom ([H])	111.4
C-H	CC(=O)C1CCN(c2c[c]ccc2)CC1 + hydrogen atom ([H])	112.1
C-H	CC(=O)C1CCN(c2cc[c]cc2)CC1 + hydrogen atom ([H])	113.4

**CC(CCl)Cc1ccccc1**

bond	radicals formed	bond dissociation enthalpy (kcal/mol)
C-C	C[CH]CCl + benzyl radical ([CH2]c1ccccc1)	76.2
C-Cl	[CH2]C(C)Cc1ccccc1 + chlorine atom ([Cl])	86.2
C-C	methyl radical ([CH3]) + ClC[CH]Cc1ccccc1	88.5
C-C	C[CH]Cc1ccccc1 + [CH2]Cl	89.1
C-H	CC([CH]c1ccccc1)CCl + hydrogen atom ([H])	89.9
C-H	C[C](CCl)Cc1ccccc1 + hydrogen atom ([H])	95.6
C-H	CC([CH]Cl)Cc1ccccc1 + hydrogen atom ([H])	98.4
C-H	[CH2]C(CCl)Cc1ccccc1 + hydrogen atom ([H])	102.2
C-C	[CH2]C(C)CCl + phenyl radical ([c]1ccccc1)	104.1
C-H	CC(CCl)Cc1[c]cccc1 + hydrogen atom ([H])	112.3
C-H	CC(CCl)Cc1c[c]ccc1 + hydrogen atom ([H])	112.5
C-H	CC(CCl)Cc1cc[c]cc1 + hydrogen atom ([H])	112.9

**C=CCCC(C=C)OC(F)(F)F**

bond	radicals formed	bond dissociation enthalpy (kcal/mol)
C-C	[CH2]CC=C + C=C[CH]OC(F)(F)F	76.1
C-C	allyl radical ([CH2]C=C) + [CH2]C(C=C)OC(F)(F)F	77.4
C-H	C=CCC[C](C=C)OC(F)(F)F + hydrogen atom ([H])	85.5
C-H	C=C[CH]CC(C=C)OC(F)(F)F + hydrogen atom ([H])	86.0
C-O	C=C[CH]CCC=C + [O]C(F)(F)F	86.1
C-C	C=CCC[CH]OC(F)(F)F + vinyl radical ([CH]=C)	100.0
C-H	C=CC[CH]C(C=C)OC(F)(F)F + hydrogen atom ([H])	100.8
C-C	vinyl radical ([CH]=C) + [CH2]CC(C=C)OC(F)(F)F	101.1
C-O	C=CCCC([O])C=C + F[C](F)F	105.5
C-H	C=[C]CCC(C=C)OC(F)(F)F + hydrogen atom ([H])	107.7
C-H	C=[C]C(CCC=C)OC(F)(F)F + hydrogen atom ([H])	109.4
C-H	[CH]=CCCC(C=C)OC(F)(F)F + hydrogen atom ([H])	111.1
C-H	[CH]=CC(CCC=C)OC(F)(F)F + hydrogen atom ([H])	112.0
C-F	C=CCCC(C=C)O[C](F)F + fluorine atom ([F])	127.4

**C=CC(Cl)CC1CC1**

bond	radicals formed	bond dissociation enthalpy (kcal/mol)
C-Cl	C=C[CH]CC1CC1 + chlorine atom ([Cl])	71.3
C-C	C=C[CH]Cl + [CH2]C1CC1	72.2
C-H	C=C[C](Cl)CC1CC1 + hydrogen atom ([H])	83.2
C-H	C=CC(Cl)[CH]C1CC1 + hydrogen atom ([H])	96.0
C-C	vinyl radical ([CH]=C) + Cl[CH]CC1CC1	98.7
C-C	[CH2]C(Cl)C=C + [CH]1CC1	98.8
C-H	C=CC(Cl)C[C]1CC1 + hydrogen atom ([H])	106.8
C-H	C=[C]C(Cl)CC1CC1 + hydrogen atom ([H])	108.0
C-H	C=CC(Cl)CC1[CH]C1 + hydrogen atom ([H])	108.9
C-H	[CH]=CC(Cl)CC1CC1 + hydrogen atom ([H])	111.6

**C=Cc1cc(CC)[nH]n1**

bond	radicals formed	bond dissociation enthalpy (kcal/mol)
C-C	[CH2]c1cc(C=C)n[nH]1 + methyl radical ([CH3])	77.3
C-H	C=Cc1cc([CH]C)[nH]n1 + hydrogen atom ([H])	87.2
N-H	C=CC1=N[N]C(CC)=C1 + hydrogen atom ([H])	98.7
C-H	[CH2]Cc1cc(C=C)n[nH]1 + hydrogen atom ([H])	101.3
C-H	C=[C]c1cc(CC)[nH]n1 + hydrogen atom ([H])	107.4
C-C	C=Cc1c[c][nH]n1 + ethyl radical ([CH2]C)	109.7
C-H	[CH]=Cc1cc(CC)[nH]n1 + hydrogen atom ([H])	111.4
C-H	C=Cc1[c]c(CC)[nH]n1 + hydrogen atom ([H])	120.1
C-C	vinyl radical ([CH]=C) + CCc1c[c]n[nH]1	122.0

**C=CCOC(Br)C=C**

bond	radicals formed	bond dissociation enthalpy (kcal/mol)
C-Br	C=C[CH]OCC=C + bromine atom ([Br])	55.1
C-O	allyl radical ([CH2]C=C) + C=CC([O])Br	72.8
C-O	C=CC[O] + C=C[CH]Br	74.8
C-H	C=C[CH]OC(Br)C=C + hydrogen atom ([H])	82.7
C-H	C=CCO[C](Br)C=C + hydrogen atom ([H])	86.2
C-C	C=CCO[CH]Br + vinyl radical ([CH]=C)	99.0
C-C	vinyl radical ([CH]=C) + [CH2]OC(Br)C=C	99.0
C-H	C=[C]C(Br)OCC=C + hydrogen atom ([H])	108.3
C-H	C=[C]COC(Br)C=C + hydrogen atom ([H])	109.0
C-H	[CH]=CCOC(Br)C=C + hydrogen atom ([H])	111.2
C-H	[CH]=CC(Br)OCC=C + hydrogen atom ([H])	112.4